Proton affinity by substituent, calculated (isolated molecules, 298.15 K, machine-learned potential, ±0.019 eV):

substituent,molecule,product,proton affinity (eV)
chloro,CCCC(=O)OCCl,CCCC(=[OH+])OCCl,8.361
hydroxy,CCCC(=O)OCO,CCCC(=[OH+])OCO,8.556
ethyl,CCCOC(=O)CCC,CCCOC(=[OH+])CCC,8.777
trifluoromethyl,CCCC(=O)OCC(F)(F)F,CCCC(=[OH+])OCC(F)(F)F,8.287
ethynyl,C#CCOC(=O)CCC,C#CCOC(=[OH+])CCC,8.612
cyano,CCCC(=O)OCC#N,CCCC(=[OH+])OCC#N,8.189
methoxycarbonyl,CCCC(=O)OCC(=O)OC,CCCC(=[OH+])OCC(=O)OC,8.888
methyl,CCCC(=O)OCC,CCCC(=[OH+])OCC,8.768
acetoxy,CCCC(=O)OCOC(C)=O,CCCC(=[OH+])OCOC(C)=O,8.960
fluoro,CCCC(=O)OCF,CCCC(=[OH+])OCF,8.316
H,CCCC(=O)OC,CCCC(=[OH+])OC,8.657
carboxy,CCCC(=O)OCC(=O)O,CCCC(=[OH+])OCC(=O)O,8.607
vinyl,C=CCOC(=O)CCC,C=CCOC(=[OH+])CCC,8.745
hydroxymethyl,CCCC(=O)OCCO,CCCC(=[OH+])OCCO,9.067
nitro,CCCC(=O)OC[N+](=O)[O-],CCCC(=[OH+])OC[N+](=O)[O-],8.112
trifluoromethoxy,CCCC(=O)OCOC(F)(F)F,CCCC(=[OH+])OCOC(F)(F)F,8.315
acetyl,CCCC(=O)OCC(C)=O,CCCC(=[OH+])OCC(C)=O,8.863
cyclopropyl,CCCC(=O)OCC1CC1,CCCC(=[OH+])OCC1CC1,8.828
methylsulfonyl,CCCC(=O)OCS(C)(=O)=O,CCCC(=[OH+])OCS(C)(=O)=O,8.628
phenyl,CCCC(=O)OCc1ccccc1,CCCC(=[OH+])OCc1ccccc1,8.874
tert-butyl,CCCC(=O)OCC(C)(C)C,CCCC(=[OH+])OCC(C)(C)C,8.819
formyl,CCCC(=O)OCC=O,CCCC(=[OH+])OCC=O,8.612
mercapto,CCCC(=O)OCS,CCCC(=[OH+])OCS,8.565
amino,CCCC(=O)OCN,CCCC(=[OH+])OCN,8.982
methoxy,CCCC(=O)OCOC,CCCC(=[OH+])OCOC,8.755
bromo,CCCC(=O)OCBr,CCCC(=[OH+])OCBr,8.374
isopropyl,CCCC(=O)OCC(C)C,CCCC(=[OH+])OCC(C)C,8.804
methylthio,CCCC(=O)OCSC,CCCC(=[OH+])OCSC,8.740
benzyl,CCCC(=O)OCCc1ccccc1,CCCC(=[OH+])OCCc1ccccc1,8.990

substituent,molecule,product,proton affinity (eV)
fluoro,OC(S)CF,[OH2+]C(S)CF,7.876
methoxy,COCC(O)S,COCC([OH2+])S,8.391
cyano,N#CCC(O)S,N#CCC([OH2+])S,7.657
ethynyl,C#CCC(O)S,C#CCC([OH2+])S,8.146
hydroxy,OCC(O)S,OCC([OH2+])S,8.201
vinyl,C=CCC(O)S,C=CCC([OH2+])S,8.229
bromo,OC(S)CBr,[OH2+]C(S)CBr,7.988
H,CC(O)S,CC([OH2+])S,8.022